Computed positions (Å), molecules relaxed and distorted. Atoms in the order of the SMILES, hydrogens last

**O=C1OC[C@@H](C2CCC2)[C@@H]1F**

8.520 eV higher:
atom x y z
O1 3.493 0.485 2.313
C2 2.528 0.125 1.896
O3 1.696 -1.123 2.270
C4 0.513 -1.252 1.690
C5 0.773 -0.351 0.262
C6 -0.659 0.337 -0.335
C7 -1.719 -1.134 -0.957
C8 -2.032 0.210 -1.993
C9 -0.523 1.041 -1.485
C10 1.578 0.892 0.776
F11 2.252 1.579 -0.033
H12 0.464 -2.222 1.410
H13 -0.485 -0.818 2.297
H14 1.312 -0.990 -0.331
H15 -1.140 0.657 0.698
H16 -2.320 -1.326 -0.287
H17 -1.008 -1.640 -1.248
H18 -1.941 -0.281 -3.053
H19 -2.675 0.939 -1.511
H20 -0.634 2.050 -1.498
H21 0.130 0.649 -2.279
H22 0.771 1.747 1.380

Relaxed:
atom x y z
O1 3.488 0.470 2.311
C2 2.416 0.140 1.912
O3 1.773 -0.979 2.322
C4 0.525 -1.120 1.614
C5 0.652 -0.257 0.361
C6 -0.666 0.181 -0.226
C7 -1.578 -0.874 -0.895
C8 -1.968 0.202 -1.934
C9 -0.674 0.958 -1.561
C10 1.533 0.853 0.892
F11 2.286 1.472 -0.068
H12 0.384 -2.176 1.405
H13 -0.282 -0.769 2.259
H14 1.234 -0.800 -0.389
H15 -1.235 0.735 0.526
H16 -2.366 -1.328 -0.299
H17 -0.977 -1.660 -1.356
H18 -2.099 -0.110 -2.966
H19 -2.851 0.753 -1.613
H20 -0.699 2.043 -1.521
H21 0.161 0.645 -2.188
H22 0.946 1.618 1.411

**CC(=O)C[C@@H]1C=C(c2ccco2)C1**

Relaxed:
atom x y z
C1 3.391 -2.575 1.267
C2 2.835 -1.241 0.836
O3 3.452 -0.497 0.106
C4 1.461 -0.882 1.362
C5 0.965 0.460 0.869
C6 -0.486 0.783 1.165
C7 -0.837 0.828 -0.135
C8 -2.050 1.085 -0.857
C9 -2.322 1.144 -2.191
C10 -3.713 1.447 -2.307
C11 -4.179 1.548 -1.038
O12 -3.186 1.332 -0.139
C13 0.557 0.514 -0.637
H14 3.458 -2.616 2.355
H15 2.718 -3.375 0.957
H16 4.372 -2.727 0.831
H17 0.765 -1.675 1.069
H18 1.498 -0.912 2.456
H19 1.673 1.244 1.140
H20 -1.036 0.927 2.084
H21 -1.610 0.991 -2.983
H22 -4.286 1.575 -3.208
H23 -5.148 1.759 -0.625
H24 0.664 -0.435 -1.164
H25 1.041 1.300 -1.214

1.362 eV higher:
atom x y z
C1 3.387 -2.639 1.270
C2 2.807 -1.216 0.793
O3 3.431 -0.477 0.069
C4 1.427 -0.848 1.371
C5 0.972 0.432 0.836
C6 -0.487 0.833 1.153
C7 -0.784 0.764 -0.128
C8 -2.021 1.102 -0.836
C9 -2.279 1.190 -2.200
C10 -3.616 1.440 -2.255
C11 -4.126 1.541 -0.976
O12 -3.157 1.304 -0.161
C13 0.542 0.520 -0.679
H14 3.515 -2.594 2.339
H15 2.740 -3.455 0.919
H16 4.357 -2.654 0.856
H17 0.737 -1.623 1.112
H18 1.551 -0.982 2.476
H19 1.584 1.312 1.086
H20 -1.056 0.914 2.098
H21 -1.644 1.066 -3.061
H22 -4.300 1.585 -3.222
H23 -5.143 1.745 -0.627
H24 0.718 -0.365 -1.104
H25 1.015 1.284 -1.319

**N#CCCC(=N)c1ccc(F)cc1**

Relaxed:
atom x y z
N1 -3.425 3.825 0.804
C2 -2.857 3.111 0.094
C3 -2.117 2.196 -0.775
C4 -1.135 1.357 0.036
C5 -0.354 0.399 -0.826
N6 -0.498 0.472 -2.093
C7 0.533 -0.575 -0.134
C8 0.818 -1.808 -0.726
C9 1.657 -2.723 -0.108
C10 2.210 -2.390 1.116
F11 3.024 -3.268 1.718
C12 1.944 -1.188 1.742
C13 1.095 -0.286 1.112
H14 -2.820 1.555 -1.302
H15 -1.590 2.770 -1.533
H16 -1.664 0.797 0.810
H17 -0.442 2.018 0.560
H18 0.103 -0.200 -2.567
H19 0.362 -2.070 -1.670
H20 1.877 -3.682 -0.554
H21 2.394 -0.968 2.698
H22 0.885 0.655 1.599

11.525 eV higher:
atom x y z
N1 -3.538 3.906 0.713
C2 -2.772 3.024 0.155
C3 -2.201 2.124 -0.738
C4 -1.319 1.291 -0.053
C5 -0.298 0.522 -0.901
N6 -0.557 0.519 -2.047
C7 0.457 -0.478 0.064
C8 0.976 -1.993 -0.798
C9 1.675 -2.651 -0.103
C10 2.164 -2.523 1.102
F11 2.982 -3.339 1.518
C12 1.900 -1.160 1.853
C13 1.121 -0.142 0.932
H14 -2.850 1.622 -1.427
H15 -1.642 2.714 -1.499
H16 -1.667 0.684 0.896
H17 -0.487 2.158 0.596
H18 0.079 -0.022 -2.694
H19 0.412 -2.112 -1.731
H20 1.967 -3.716 -0.566
H21 2.381 -1.025 2.698
H22 0.889 0.484 1.553

**C=CCS/C=C\C(F)F**

Relaxed:
atom x y z
C1 0.689 -1.858 -2.291
C2 -0.495 -1.643 -1.716
C3 -0.731 -1.764 -0.250
S4 -1.225 -0.182 0.503
C5 0.235 0.737 0.235
C6 0.613 1.800 0.954
C7 -0.126 2.300 2.140
F8 -0.797 3.451 1.842
F9 0.755 2.616 3.128
H10 1.550 -2.155 -1.706
H11 0.821 -1.754 -3.358
H12 -1.343 -1.337 -2.315
H13 0.146 -2.151 0.267
H14 -1.572 -2.422 -0.038
H15 0.823 0.423 -0.618
H16 1.502 2.352 0.681
H17 -0.845 1.587 2.540

0.660 eV higher:
atom x y z
C1 0.704 -1.846 -2.419
C2 -0.495 -1.643 -1.716
C3 -0.731 -1.764 -0.250
S4 -1.225 -0.182 0.503
C5 0.235 0.737 0.235
C6 0.613 1.800 0.954
C7 -0.126 2.300 2.140
F8 -0.797 3.451 1.842
F9 0.755 2.616 3.128
H10 1.550 -2.155 -1.706
H11 0.821 -1.754 -3.358
H12 -1.343 -1.337 -2.315
H13 0.146 -2.151 0.267
H14 -1.572 -2.422 -0.038
H15 0.823 0.423 -0.618
H16 1.502 2.352 0.681
H17 -0.845 1.587 2.540

**C#CCN(C)/C=C/c1ccc(OC)cc1**

0.813 eV higher:
atom x y z
C1 4.892 -0.363 0.383
C2 4.333 0.512 0.990
C3 3.499 1.444 1.722
N4 2.208 0.963 2.118
C5 2.255 -0.064 3.144
C6 1.220 0.925 1.151
C7 0.279 -0.041 1.021
C8 -0.804 0.023 -0.009
C9 -1.120 1.152 -0.694
C10 -2.135 1.131 -1.641
C11 -2.757 -0.052 -1.990
O12 -3.762 -0.006 -2.951
C13 -4.449 -1.208 -3.335
C14 -2.413 -1.264 -1.279
C15 -1.419 -1.199 -0.346
H16 5.417 -1.121 -0.151
H17 3.356 2.348 1.142
H18 4.083 1.805 2.575
H19 2.948 0.125 3.859
H20 1.241 -0.180 3.581
H21 2.498 -1.069 2.636
H22 1.360 1.662 0.394
H23 0.289 -0.885 1.735
H24 -0.739 2.092 -0.446
H25 -2.432 2.036 -2.172
H26 -4.920 -1.588 -2.424
H27 -3.725 -1.965 -3.671
H28 -5.061 -0.953 -4.064
H29 -2.891 -2.202 -1.536
H30 -1.140 -2.121 0.205

Relaxed:
atom x y z
C1 4.882 -0.373 0.381
C2 4.279 0.485 0.978
C3 3.490 1.479 1.722
N4 2.189 0.990 2.145
C5 2.242 -0.098 3.097
C6 1.243 0.894 1.135
C7 0.280 -0.038 1.026
C8 -0.770 -0.018 0.005
C9 -1.156 1.149 -0.674
C10 -2.132 1.124 -1.652
C11 -2.773 -0.073 -1.977
O12 -3.726 0.008 -2.947
C13 -4.396 -1.191 -3.279
C14 -2.426 -1.240 -1.305
C15 -1.434 -1.197 -0.327
H16 5.418 -1.117 -0.152
H17 3.340 2.361 1.100
H18 4.046 1.793 2.606
H19 2.982 0.138 3.859
H20 1.271 -0.203 3.577
H21 2.510 -1.052 2.629
H22 1.313 1.692 0.405
H23 0.262 -0.876 1.711
H24 -0.701 2.096 -0.417
H25 -2.429 2.026 -2.167
H26 -4.929 -1.598 -2.419
H27 -3.700 -1.941 -3.661
H28 -5.108 -0.932 -4.056
H29 -2.908 -2.179 -1.529
H30 -1.165 -2.113 0.184

**C[C@H]1C=C[C@H](CF)C=C1**

7.631 eV higher:
atom x y z
C1 -0.896 -2.378 0.983
C2 -1.121 -1.007 0.232
C3 -1.138 0.297 0.981
C4 0.000 1.153 0.895
C5 0.975 1.167 -0.338
C6 0.864 2.060 -1.111
F7 1.200 3.568 -0.440
C8 1.001 -0.302 -0.903
C9 0.019 -1.137 -0.772
H10 -0.960 -3.252 0.614
H11 0.053 -2.292 1.571
H12 -1.769 -2.411 1.822
H13 -1.937 -1.187 -0.377
H14 -1.624 0.238 1.693
H15 -0.143 1.984 1.456
H16 1.984 1.139 0.466
H17 1.664 2.111 -1.916
H18 -0.117 2.230 -1.614
H19 1.757 -0.354 -1.812
H20 0.102 -2.012 -1.368

Relaxed:
atom x y z
C1 -0.932 -2.319 1.118
C2 -1.024 -1.100 0.193
C3 -0.990 0.171 0.985
C4 -0.078 1.131 0.829
C5 1.012 1.079 -0.199
C6 0.932 2.272 -1.139
F7 1.134 3.449 -0.431
C8 0.978 -0.186 -1.002
C9 0.063 -1.141 -0.840
H10 -0.987 -3.246 0.546
H11 0.012 -2.306 1.662
H12 -1.746 -2.316 1.842
H13 -1.989 -1.159 -0.323
H14 -1.755 0.286 1.745
H15 -0.114 2.017 1.450
H16 1.983 1.157 0.305
H17 1.702 2.215 -1.908
H18 -0.050 2.329 -1.608
H19 1.745 -0.306 -1.759
H20 0.105 -2.026 -1.464

**F[C@@H]1CC[C@H]([C@H]2CO2)C1**

0.335 eV higher:
atom x y z
F1 1.169 1.899 0.826
C2 0.348 1.107 1.610
C3 1.048 -0.257 1.799
C4 0.832 -0.895 0.377
C5 -0.533 -0.350 -0.183
C6 -0.304 0.197 -1.546
C7 -0.646 -0.647 -2.670
O8 -1.480 0.387 -2.269
C9 -0.911 0.784 0.823
H10 0.212 1.626 2.525
H11 0.529 -0.830 2.568
H12 2.080 -0.124 2.091
H13 0.844 -1.992 0.499
H14 1.657 -0.675 -0.264
H15 -1.268 -1.148 -0.192
H16 0.433 0.923 -1.616
H17 -0.117 -0.463 -3.651
H18 -1.070 -1.618 -2.528
H19 -1.642 0.384 1.521
H20 -1.298 1.654 0.327

Relaxed:
atom x y z
F1 1.186 1.904 0.809
C2 0.365 1.098 1.609
C3 1.044 -0.244 1.781
C4 0.853 -0.912 0.414
C5 -0.482 -0.353 -0.143
C6 -0.309 0.161 -1.542
C7 -0.641 -0.656 -2.706
O8 -1.510 0.399 -2.279
C9 -0.894 0.774 0.833
H10 0.196 1.645 2.534
H11 0.519 -0.798 2.561
H12 2.086 -0.140 2.076
H13 0.848 -1.998 0.478
H14 1.671 -0.629 -0.248
H15 -1.253 -1.123 -0.170
H16 0.439 0.940 -1.659
H17 -0.143 -0.482 -3.650
H18 -1.032 -1.655 -2.551
H19 -1.650 0.415 1.532
H20 -1.296 1.648 0.324